Calculated positions (Å), a relaxed molecule. Atoms in no particular order

17
C6H9NO
H 1.216 1.881 1.481
C 0.020 -0.862 -2.458
C -0.276 0.435 -0.400
N -0.439 0.652 0.962
H -0.135 -0.005 -3.098
C -0.024 -0.739 -1.005
C -0.160 -0.471 1.824
H 0.134 -1.638 -0.425
H -0.261 2.109 2.440
H -0.796 -1.312 1.554
C 0.243 -2.002 -3.081
C 0.120 1.902 1.442
O 0.444 -3.009 -3.631
H -0.411 1.328 -1.001
H 0.889 -0.793 1.763
H -0.185 2.712 0.781
H -0.379 -0.190 2.852

Bonds of each atom but hydrogen, with their lengths:
C2: H5 1.081, C6 1.459, C11 1.318
C3: N4 1.389, C6 1.345, H14 1.085
N4: C3 1.389, C7 1.443, C12 1.451
C6: C2 1.459, C3 1.345, H8 1.081
C7: N4 1.443, H10 1.088, H15 1.099, H17 1.088
C11: C2 1.318, O13 1.165
C12: H1 1.097, N4 1.451, H9 1.088, H16 1.089
O13: C11 1.165

Double bonds: C2=C11, C3=C6, C11=O13

SMILES: CN(C)/C=C/C=C=O

Atoms in the order of the SMILES: C12, N4, C7, C3, C6, C2, C11, O13